## Reaction enthalpies from bond strengths (computed, isolated molecules, 298.15 K, bond dissociation enthalpies in kcal/mol, ±0.6 kcal/mol)

O=C(OCC1CC1)c1cccc(Cl)c1 + O -> O=C(OCC1CC1)c1cccc(O)c1 + Cl: ΔH 0.4 kcal/mol
  broken: C-Cl in O=C(OCC1CC1)c1cccc(Cl)c1 96.7, O-H in O 118.6
  formed: C-O in O=C(OCC1CC1)c1cccc(O)c1 111.9, Cl-H in Cl 103.0